# Computed bond strengths (isolated molecules, 298.15 K, some bonds left out, from a machine-learned potential, ±0.02 eV)

## CSC(C)CS

| bond | radicals formed | bond dissociation enthalpy (eV) |
| --- | --- | --- |
| C-S | methyl radical, [CH3] + CC([S])CS | 3.198 |
| C-S | C[S] + C[CH]CS | 3.080 |
| C-C | CS[CH]CS + methyl radical, [CH3] | 3.543 |
| C-C | C[CH]SC + [CH2]S | 3.321 |
| C-S | [CH2]C(C)SC + sulfanyl radical, [SH] | 3.215 |
| C-H | [CH2]SC(C)CS + hydrogen atom, [H] | 4.055 |
| C-H | CS[C](C)CS + hydrogen atom, [H] | 3.927 |
| C-H | [CH2]C(CS)SC + hydrogen atom, [H] | 4.382 |
| C-H | CSC(C)[CH]S + hydrogen atom, [H] | 3.986 |
| S-H | CSC(C)C[S] + hydrogen atom, [H] | 3.768 |

## Cc1cc([N+](=O)[O-])cc([N+](=O)[O-])c1

| bond | radicals formed | bond dissociation enthalpy (eV) |
| --- | --- | --- |
| C-C | methyl radical, [CH3] + O=[N+]([O-])c1c[c]cc([N+](=O)[O-])c1 | 4.581 |
| C-H | [CH2]c1cc([N+](=O)[O-])cc([N+](=O)[O-])c1 + hydrogen atom, [H] | 3.932 |
| C-H | Cc1[c]c([N+](=O)[O-])cc([N+](=O)[O-])c1 + hydrogen atom, [H] | 5.027 |
| C-H | Cc1cc([N+](=O)[O-])[c]c([N+](=O)[O-])c1 + hydrogen atom, [H] | 5.156 |
| C-N | Cc1c[c]cc([N+](=O)[O-])c1 + O=[N+][O-] | 3.101 |

## C=CC(S(C)=O)S(C)(=O)=O

| bond | radicals formed | bond dissociation enthalpy (eV) |
| --- | --- | --- |
| C-C | vinyl radical, [CH]=C + CS(=O)[CH]S(C)(=O)=O | 4.357 |
| C-S | C=C[CH]S(C)(=O)=O + C[S]=O | 1.670 |
| C-S | C=CC([S]=O)S(C)(=O)=O + methyl radical, [CH3] | 2.393 |
| C-S | C=C[CH]S(C)=O + C[S](=O)=O | 2.367 |
| C-S | C=CC(S(C)=O)[S](=O)=O + methyl radical, [CH3] | 3.156 |
| C-H | [CH]=CC(S(C)=O)S(C)(=O)=O + hydrogen atom, [H] | 4.855 |
| C-H | C=[C]C(S(C)=O)S(C)(=O)=O + hydrogen atom, [H] | 4.692 |
| C-H | C=C[C](S(C)=O)S(C)(=O)=O + hydrogen atom, [H] | 3.705 |
| C-H | [CH2]S(=O)C(C=C)S(C)(=O)=O + hydrogen atom, [H] | 4.433 |
| C-H | [CH2]S(=O)(=O)C(C=C)S(C)=O + hydrogen atom, [H] | 4.534 |

## C=CCC1=NCCO1

| bond | radicals formed | bond dissociation enthalpy (eV) |
| --- | --- | --- |
| C-C | vinyl radical, [CH]=C + [CH2]C1=NCCO1 | 4.001 |
| C-C | allyl radical, [CH2]C=C + [C]1=NCCO1 | 4.048 |
| C-H | [CH]=CCC1=NCCO1 + hydrogen atom, [H] | 4.834 |
| C-H | C=[C]CC1=NCCO1 + hydrogen atom, [H] | 4.729 |
| C-H | C=CCC1=N[CH]CO1 + hydrogen atom, [H] | 3.808 |
| C-H | C=CCC1=NC[CH]O1 + hydrogen atom, [H] | 4.140 |